Tautomeric equilibria (computed, gas phase, 298.15 K, ±0.3 kcal/mol):

tautomer A: tautomer B | ΔH (A to B) (kcal/mol) | ΔG (A to B) (kcal/mol)
CS(=O)C=CS: CS(=O)CC=S | 1.2 | 1.3
CSC=CCC(C)=O: C=C(O)CC=CSC | 11.7 | 12.6
CSC=CCC(C)=O: CSC=CC=C(C)O | 6.4 | 6.5
CSC=CN: CSCC=N | 0.6 | 0.5
C[Si](C)(C)C=CN: C[Si](C)(C)CC=N | -0.9 | -1.0